Bond dissociation enthalpies of C=C(COC=CC(C)=O)C(=O)OC, calculated (isolated molecules, 298.15 K, ±0.6 kcal/mol)

bond: radicals formed | bond dissociation enthalpy (kcal/mol)
C-H: [CH]=C(COC=CC(C)=O)C(=O)OC + [H] (hydrogen atom) | 112.9
C-H: C=C(COC=[C]C(C)=O)C(=O)OC + [H] (hydrogen atom) | 111.7
C-H: C=C(CO[C]=CC(C)=O)C(=O)OC + [H] (hydrogen atom) | 109.5
C-C: C=[C]COC=CC(C)=O + CO[C]=O | 104.4
C-O: C=C(C[O])C(=O)OC + [CH]=CC(C)=O | 101.6
C-C: C=[C]C(=O)OC + [CH2]OC=CC(C)=O | 101.1
C-O: C=C([C]=O)COC=CC(C)=O + C[O] (methoxy radical) | 99.6
C-H: [CH2]OC(=O)C(=C)COC=CC(C)=O + [H] (hydrogen atom) | 99.4
C-C: [CH]=COCC(=C)C(=O)OC + C[C]=O (acetyl radical) | 99.4
C-H: [CH2]C(=O)C=COCC(=C)C(=O)OC + [H] (hydrogen atom) | 96.2
C-O: C=C(COC=CC(C)=O)C([O])=O + [CH3] (methyl radical) | 88.2
C-H: C=C([CH]OC=CC(C)=O)C(=O)OC + [H] (hydrogen atom) | 84.7
C-C: C=C(COC=C[C]=O)C(=O)OC + [CH3] (methyl radical) | 82.6
C-O: [CH2]C(=C)C(=O)OC + CC(=O)C=C[O] | 52.6